Enthalpies of homolysis (calculated, gas phase, 298.15 K, ±0.4 kcal/mol)

NC(=O)CC(=O)Cl:

bond: radicals formed, enthalpy of homolysis (kcal/mol)
- C-N: amino radical ([NH2]) + O=[C]CC(=O)Cl, 101.5
- C-C: N[C]=O + [CH2]C(=O)Cl, 81.6
- C-C: [CH2]C(N)=O + O=[C]Cl, 82.2
- C-Cl: NC(=O)C[C]=O + chlorine atom ([Cl]), 83.7
- N-H: [NH]C(=O)CC(=O)Cl + hydrogen atom ([H]), 114.3
- C-H: NC(=O)[CH]C(=O)Cl + hydrogen atom ([H]), 92.4

NCCC=NCN:

- C-N: amino radical ([NH2]) + [CH2]CC=NCN, 87.0
- C-C: [CH2]N + [CH2]C=NCN, 72.7
- C-C: [CH2]CN + [CH]=NCN, 91.6
- C-N: [N]=CCCN + [CH2]N, 71.1
- C-N: [CH2]N=CCCN + amino radical ([NH2]), 77.3
- N-H: [NH]CCC=NCN + hydrogen atom ([H]), 100.9
- C-H: N[CH]CC=NCN + hydrogen atom ([H]), 92.1
- C-H: NC[CH]C=NCN + hydrogen atom ([H]), 89.4
- C-H: NCC[C]=NCN + hydrogen atom ([H]), 96.8
- C-H: N[CH]N=CCCN + hydrogen atom ([H]), 80.5
- N-H: [NH]CN=CCCN + hydrogen atom ([H]), 101.2